## Conformers, computed (gas phase, atoms numbered as in the SMILES, hydrogens last, ±0.004 eV)

### CC[C@]1(/C=C/c2nnc(CCO)o2)SC[C@H](CN)[C@H]1C(F)(F)F

conformer	shape	relative energy (eV)
1	C1-C2-C3-C4 63°; C2-C3-C4-C5 -131°; C4-C5-C6-N7 177°; N8-C9-C10-C11 -11°; C9-C10-C11-O12 62°; hydrogen bond O12-H···N8 2.15 Å	0.000
2	C1-C2-C3-C4 63°; C2-C3-C4-C5 -130°; C4-C5-C6-N7 -6°; N8-C9-C10-C11 -9°; C9-C10-C11-O12 62°; hydrogen bond O12-H···N8 2.16 Å	0.101
3	C1-C2-C3-C4 -175°; C2-C3-C4-C5 -2°; C4-C5-C6-N7 5°; N8-C9-C10-C11 -10°; C9-C10-C11-O12 62°; hydrogen bond O12-H···N8 2.16 Å	0.139
4	C1-C2-C3-C4 63°; C2-C3-C4-C5 -132°; C4-C5-C6-N7 180°; N8-C9-C10-C11 -118°; C9-C10-C11-O12 -71°	0.196
5	C1-C2-C3-C4 63°; C2-C3-C4-C5 -132°; C4-C5-C6-N7 175°; N8-C9-C10-C11 -89°; C9-C10-C11-O12 -64°	0.210

### CC[C@]1(/C=C/c2nnc(CCO)o2)SC[C@H](CN)[C@@H]1C(F)(F)F

conformer	shape	relative energy (eV)
1	C1-C2-C3-C4 61°; C2-C3-C4-C5 -123°; C4-C5-C6-N7 179°; N8-C9-C10-C11 -8°; C9-C10-C11-O12 62°; hydrogen bond O12-H···N8 2.17 Å	0.000
2	C1-C2-C3-C4 61°; C2-C3-C4-C5 -123°; C4-C5-C6-N7 -178°; N8-C9-C10-C11 12°; C9-C10-C11-O12 -62°; hydrogen bond O12-H···N8 2.16 Å	0.059
3	C1-C2-C3-C4 60°; C2-C3-C4-C5 -144°; C4-C5-C6-N7 -6°; N8-C9-C10-C11 8°; C9-C10-C11-O12 -62°; hydrogen bond O12-H···N8 2.17 Å	0.119
4	C1-C2-C3-C4 171°; C2-C3-C4-C5 -118°; C4-C5-C6-N7 -179°; N8-C9-C10-C11 -7°; C9-C10-C11-O12 62°; hydrogen bond O12-H···N8 2.17 Å	0.170
5	C1-C2-C3-C4 62°; C2-C3-C4-C5 -122°; C4-C5-C6-N7 -176°; N8-C9-C10-C11 -114°; C9-C10-C11-O12 -70°	0.170

### CC[C@]1(/C=C\c2nnc(CCO)o2)SC[C@H](CN)[C@H]1C(F)(F)F

conformer	shape	relative energy (eV)
1	C1-C2-C3-C4 58°; C2-C3-C4-C5 17°; C4-C5-C6-N7 -166°; N8-C9-C10-C11 -10°; C9-C10-C11-O12 62°; hydrogen bond O12-H···N8 2.17 Å	0.000
2	C1-C2-C3-C4 53°; C2-C3-C4-C5 55°; C4-C5-C6-N7 -173°; N8-C9-C10-C11 9°; C9-C10-C11-O12 -62°; hydrogen bond O12-H···N8 2.17 Å	0.033
3	C1-C2-C3-C4 -170°; C2-C3-C4-C5 -76°; C4-C5-C6-N7 -156°; N8-C9-C10-C11 121°; C9-C10-C11-O12 74°	0.045
4	C1-C2-C3-C4 -67°; C2-C3-C4-C5 -149°; C4-C5-C6-N7 -66°; N8-C9-C10-C11 10°; C9-C10-C11-O12 -62°; hydrogen bond O12-H···N8 2.15 Å	0.046
5	C1-C2-C3-C4 -57°; C2-C3-C4-C5 -71°; C4-C5-C6-N7 -163°; N8-C9-C10-C11 -8°; C9-C10-C11-O12 62°; hydrogen bond O12-H···N8 2.18 Å	0.065

### FC(F)[C@H](F)CC1CC1

conformer	shape	relative energy (eV)
1	F1-C2-C4-F5 -64°; C2-C4-C6-C7 58°; C4-C6-C7-C8 -160°	0.000
2	F1-C2-C4-F5 -169°; C2-C4-C6-C7 -175°; C4-C6-C7-C8 83°	0.001
3	F1-C2-C4-F5 -62°; C2-C4-C6-C7 -176°; C4-C6-C7-C8 -155°	0.038
4	F1-C2-C4-F5 176°; C2-C4-C6-C7 50°; C4-C6-C7-C8 147°	0.039
5	F1-C2-C4-F5 178°; C2-C4-C6-C7 -80°; C4-C6-C7-C8 -80°	0.052

### CSCCCC(=O)N=[N+]=[N-]

conformer	shape	relative energy (eV)
1	C1-S2-C3-C4 68°; S2-C3-C4-C5 57°; C3-C4-C5-C6 -83°; C4-C5-C6-O7 -39°; C5-C6-N8-N9 179°	0.000
2	C1-S2-C3-C4 66°; S2-C3-C4-C5 58°; C3-C4-C5-C6 69°; C4-C5-C6-O7 6°; C5-C6-N8-N9 -179°	0.030
3	C1-S2-C3-C4 -69°; S2-C3-C4-C5 -63°; C3-C4-C5-C6 177°; C4-C5-C6-O7 -4°; C5-C6-N8-N9 179°	0.046
4	C1-S2-C3-C4 73°; S2-C3-C4-C5 -179°; C3-C4-C5-C6 71°; C4-C5-C6-O7 10°; C5-C6-N8-N9 -179°	0.049
5	C1-S2-C3-C4 -179°; S2-C3-C4-C5 60°; C3-C4-C5-C6 65°; C4-C5-C6-O7 11°; C5-C6-N8-N9 -179°	0.053

### CC(=O)O/C=N\C(=O)Cc1ccc(F)cc1

conformer	shape	relative energy (eV)
1	C1-C2-O4-C5 -180°; C2-O4-C5-N6 -169°; C5-N6-C7-O8 -86°; N6-C7-C9-C10 -72°; C7-C9-C10-C11 -83°	0.000
2	C1-C2-O4-C5 179°; C2-O4-C5-N6 -179°; C5-N6-C7-O8 86°; N6-C7-C9-C10 164°; C7-C9-C10-C11 -112°	0.115